Calculated conformers (gas phase, atoms numbered as in the SMILES, hydrogens last, ±0.1 kcal/mol)

C[S@](=O)[C@H]1C[N@@]1Cc1ccccc1:

conformer,shape,ΔE (kcal/mol)
1,C1-S2-C4-C5 92°; C5-N6-C7-C8 148°; N6-C7-C8-C9 -123°,0.00
2,C1-S2-C4-C5 -171°; C5-N6-C7-C8 144°; N6-C7-C8-C9 -135°,0.23
3,C1-S2-C4-C5 102°; C5-N6-C7-C8 -84°; N6-C7-C8-C9 -62°,0.85

C[S@](=O)[C@@H]1C[N@]1Cc1ccccc1:

conformer,shape,ΔE (kcal/mol)
1,C1-S2-C4-C5 154°; C5-N6-C7-C8 -154°; N6-C7-C8-C9 -37°,0.00
2,C1-S2-C4-C5 -95°; C5-N6-C7-C8 87°; N6-C7-C8-C9 -127°,0.90
3,C1-S2-C4-C5 -85°; C5-N6-C7-C8 -154°; N6-C7-C8-C9 -52°,1.68

C[S@](=O)[C@@H]1C[N@@]1F:

conformer,shape,ΔE (kcal/mol)
1,C1-S2-C4-C5 124°,0.00
2,C1-S2-C4-C5 -88°,2.41

C[S@](=O)[C@H]1CN1c1ccc(C(F)(F)F)cc1:

conformer,shape,ΔE (kcal/mol)
1,C1-S2-C4-C5 -143°; C5-N6-C7-C8 -123°; C9-C10-C11-F12 32°,0.00
2,C1-S2-C4-C5 98°; C5-N6-C7-C8 139°; C9-C10-C11-F12 43°,1.19
3,C1-S2-C4-C5 -143°; C5-N6-C7-C8 -37°; C9-C10-C11-F12 -87°,2.92
4,C1-S2-C4-C5 -164°; C5-N6-C7-C8 152°; C9-C10-C11-F12 29°,2.97